Reaction enthalpies from bond strengths, computed (gas phase, 298.15 K, bond dissociation enthalpies in kJ/mol, machine-learned potential, ±2 kJ/mol):

[SiH3]C1C=CCCC1 + hydrogen chloride, Cl → [SiH3]C1C=CCCC1Cl + hydrogen, [H][H]: ΔH 51 kJ/mol
  broken: C-H in [SiH3]C1C=CCCC1 402, Cl-H in hydrogen chloride, Cl 431
  formed: C-Cl in [SiH3]C1C=CCCC1Cl 347, H-H in hydrogen, [H][H] 435

C1=CN(C2CO2)C=CN1 + chlorine, ClCl → hydrogen chloride, Cl + ClC1OC1N1C=CNC=C1: ΔH -126 kJ/mol
  broken: H-C in C1=CN(C2CO2)C=CN1 423, Cl-Cl in chlorine, ClCl 242
  formed: H-Cl in hydrogen chloride, Cl 431, C-Cl in ClC1OC1N1C=CNC=C1 360